**Enthalpies of isomers of C5H12N2, calculated (gas phase, 298.15 K, from a machine-learned potential, ±0.3 kcal/mol)**

isomer: relative enthalpy (kcal/mol)
CCN1CCCN1: 22.4
C1CNCCNC1: 10.0
CN[C@@H]1CCNC1: 7.4
NC[C@@H]1CCCN1: 0.0